## Bond dissociation enthalpies, calculated (gas phase, 298.15 K, some bonds left out, ±0.5 kcal/mol)

### O=C1C=CC=CC1c1ccc(C(F)(F)F)cc1

bond,radicals formed,bond dissociation enthalpy (kcal/mol)
C-C,O=C1[CH]C=CC=C1 + FC(F)(F)c1cc[c]cc1,71.0
C-C,O=C1C=CC=CC1c1cc[c]cc1 + F[C](F)F,110.8
C-F,O=C1C=CC=CC1c1ccc([C](F)F)cc1 + [F],119.2
C-H,O=C1[C]=CC=CC1c1ccc(C(F)(F)F)cc1 + [H],113.8
C-H,O=C1C=[C]C=CC1c1ccc(C(F)(F)F)cc1 + [H],110.4
C-H,O=C1C=C[C]=CC1c1ccc(C(F)(F)F)cc1 + [H],112.5
C-H,O=C1C=CC=[C]C1c1ccc(C(F)(F)F)cc1 + [H],110.5
C-H,O=C1C=CC=C[C]1c1ccc(C(F)(F)F)cc1 + [H],64.9
C-H,O=C1C=CC=CC1c1[c]cc(C(F)(F)F)cc1 + [H],114.0
C-H,O=C1C=CC=CC1c1c[c]c(C(F)(F)F)cc1 + [H],114.0

### COOc1ccccn1

bond,radicals formed,bond dissociation enthalpy (kcal/mol)
C-O,[CH3] + [O]Oc1ccccn1,69.2
O-O,C[O] + [O]c1ccccn1,22.4
C-O,CO[O] + [c]1ccccn1,81.6
C-H,COOc1[c]cccn1 + [H],113.9
C-H,COOc1c[c]ccn1 + [H],112.3
C-H,COOc1cc[c]cn1 + [H],114.7
C-H,COOc1ccc[c]n1 + [H],108.0

### N#COCc1ncno1

bond,radicals formed,bond dissociation enthalpy (kcal/mol)
C-O,[C]#N + [O]Cc1ncno1,106.2
C-O,N#C[O] + [CH2]c1ncno1,49.5
C-C,[CH2]OC#N + [c]1ncno1,108.3
C-H,N#CO[CH]c1ncno1 + [H],90.6
C-H,N#COCc1n[c]no1 + [H],119.9

### Cc1ccc(C(=O)Oc2c(N)cccc2S(N)(=O)=O)[nH]1

bond,radicals formed,bond dissociation enthalpy (kcal/mol)
C-C,[CH3] + Nc1cccc(S(N)(=O)=O)c1OC(=O)c1cc[c][nH]1,112.1
C-C,Cc1cc[c][nH]1 + Nc1cccc(S(N)(=O)=O)c1O[C]=O,123.1
C-O,Cc1ccc([C]=O)[nH]1 + Nc1cccc(S(N)(=O)=O)c1[O],69.5
C-O,Cc1ccc(C([O])=O)[nH]1 + Nc1[c]c(S(N)(=O)=O)ccc1,106.5
C-N,Cc1ccc(C(=O)Oc2[c]cccc2S(N)(=O)=O)[nH]1 + [NH2],107.9
C-S,Cc1ccc(C(=O)Oc2[c]cccc2N)[nH]1 + N[S](=O)=O,88.3
N-S,Cc1ccc(C(=O)Oc2c(N)cccc2[S](=O)=O)[nH]1 + [NH2],78.7
C-H,[CH2]c1ccc(C(=O)Oc2c(N)cccc2S(N)(=O)=O)[nH]1 + [H],89.4
C-H,Cc1[c]cc(C(=O)Oc2c(N)cccc2S(N)(=O)=O)[nH]1 + [H],119.8
C-H,Cc1c[c]c(C(=O)Oc2c(N)cccc2S(N)(=O)=O)[nH]1 + [H],120.3
N-H,Cc1ccc(C(=O)Oc2c([NH])cccc2S(N)(=O)=O)[nH]1 + [H],93.1
C-H,Cc1ccc(C(=O)Oc2c(N)[c]ccc2S(N)(=O)=O)[nH]1 + [H],113.3
C-H,Cc1ccc(C(=O)Oc2c(N)c[c]cc2S(N)(=O)=O)[nH]1 + [H],113.4
C-H,Cc1ccc(C(=O)Oc2c(S(N)(=O)=O)[c]ccc2N)[nH]1 + [H],116.0
N-H,Cc1ccc(C(=O)Oc2c(N)cccc2S([NH])(=O)=O)[nH]1 + [H],107.1
N-H,CC1=CC=C(C(=O)Oc2c(N)cccc2S(N)(=O)=O)[N]1 + [H],98.5

### C=Cc1cc(S)no1

bond,radicals formed,bond dissociation enthalpy (kcal/mol)
C-C,[CH]=C + Sc1c[c]on1,124.4
C-S,C=Cc1c[c]no1 + [SH],92.0
C-H,[CH]=Cc1cc(S)no1 + [H],112.7
C-H,C=[C]c1cc(S)no1 + [H],106.0
C-H,C=Cc1[c]c(S)no1 + [H],121.8
S-H,C=Cc1cc([S])no1 + [H],84.3

### OB(O)c1cnn[nH]1

bond,radicals formed,bond dissociation enthalpy (kcal/mol)
B-O,[OH] + O[B]c1cnn[nH]1,147.2
C-B,O[B]O + [c]1cnn[nH]1,128.2
O-H,[O]B(O)c1cnn[nH]1 + [H],115.1
C-H,OB(O)c1[c]nn[nH]1 + [H],116.2
N-H,OB(O)C1=CN=N[N]1 + [H],112.5

### NC(=O)CC=C[N+](=O)[O-]

bond,radicals formed,bond dissociation enthalpy (kcal/mol)
C-N,[NH2] + O=[C]CC=C[N+](=O)[O-],99.9
C-C,N[C]=O + [CH2]C=C[N+](=O)[O-],70.7
C-C,[CH2]C(N)=O + [CH]=C[N+](=O)[O-],100.4
N-H,[NH]C(=O)CC=C[N+](=O)[O-] + [H],113.1
C-H,NC(=O)[CH]C=C[N+](=O)[O-] + [H],82.6
C-H,NC(=O)C[C]=C[N+](=O)[O-] + [H],108.0
C-H,NC(=O)CC=[C][N+](=O)[O-] + [H],115.8
C-N,[CH]=CCC(N)=O + O=[N+][O-],71.7

### CP(C)C1C=C1

bond,radicals formed,bond dissociation enthalpy (kcal/mol)
C-P,[CH3] + C[P]C1C=C1,73.1
C-P,C[P]C + [CH]1C=C1,73.2
C-H,[CH2]P(C)C1C=C1 + [H],97.5
C-H,CP(C)[C]1C=C1 + [H],93.4
C-H,CP(C)C1[C]=C1 + [H],107.4